Geometry (calculated, gas phase, Å, at the energy minimum)

C=C[C@H]1CO[C@@H](C(=O)OC)[C@@H](C#N)C1, C10H13NO3:

27
C10H13NO3
C -2.1713 1.2521 -0.5941
H -3.4689 -2.8655 -2.2979
H 2.8227 -0.2470 -0.3561
H 3.3096 1.4931 3.5727
H 1.7978 1.8756 0.2351
H -0.5149 0.1381 -2.5166
C -2.7312 -2.7546 -1.5128
H -0.3310 2.0556 -1.1248
C -0.2504 -0.0402 -1.4770
O -1.9189 -1.6387 -1.9062
H 3.2583 2.5081 2.0296
C 1.3939 0.9746 0.7064
C 2.9030 1.6496 2.5845
H -3.2096 -2.5437 -0.5603
H -0.4081 1.9953 1.3405
C -0.9592 -1.3172 -1.0381
H 1.4628 -1.1498 0.3406
H 1.6576 -0.0319 2.6459
H -0.5413 0.2371 1.3168
C -0.7110 1.1621 -0.6251
C -0.1273 1.0983 0.7897
O -0.7156 -1.9377 -0.0334
C 1.7535 -0.2255 -0.1605
H -2.1208 -3.6486 -1.4231
O 1.1490 -0.1562 -1.4537
N -3.3261 1.2955 -0.5492
C 1.9973 0.8216 2.0669

Rotational constants (GHz): 1.208, 0.456, 0.394

CSC[C@H](F)c1ccccc1, C9H11FS:

22
C9H11FS
C 1.7386 -1.7157 -0.1148
H -0.0266 1.2727 -2.2631
H -2.9154 -1.6716 -0.0526
H -1.1600 0.6713 3.0722
S 1.9259 -0.8979 -1.7109
C 0.3812 1.3778 -1.2573
F 0.4688 2.7463 -0.9897
H -2.7329 -1.0947 2.3463
C -1.2331 0.4092 2.0262
H 2.4064 1.4053 -1.9294
C -0.5346 0.7339 -0.2598
H 2.2286 0.9633 -0.2291
H 0.7611 -1.5291 0.3217
C 1.8022 0.8361 -1.2245
C -1.4364 -0.2441 -0.6669
H 1.8496 -2.7810 -0.3037
H 0.2464 1.8375 1.4051
H -1.5112 -0.4975 -1.7158
C -0.4405 1.0633 1.0915
C -2.2222 -0.9077 0.2702
H 2.5233 -1.3937 0.5665
C -2.1193 -0.5839 1.6180

Rotational constants (GHz): 1.299, 0.765, 0.589

NC(=O)/C=C(/O)CC(=O)O, C5H7NO4:

17
C5H7NO4
C 1.7515 0.7090 -1.2220
N -2.2584 -1.8369 0.5001
H -2.8170 -2.3355 -0.1673
H 0.7518 2.3711 -0.3514
O 1.5100 -0.4227 -1.8718
O -1.0268 -0.9930 -1.1728
H -2.5035 -1.8603 1.4702
H 0.5723 -0.6847 -1.7257
C 0.3607 0.6424 0.8143
C -0.4556 -0.3943 1.0718
H -0.3485 1.2002 -1.1173
C -1.2464 -1.0685 0.0406
C 0.5450 1.3148 -0.5118
H -0.5107 -0.7570 2.0886
O 2.8431 1.2105 -1.1614
H 1.7372 1.7662 1.4846
O 1.0956 1.1386 1.8314

Rotational constants (GHz): 2.147, 0.982, 0.722

C[S@](=O)C[C@@H](C=O)[N+](=O)[O-], C4H7NO4S:

17
C4H7NO4S
O -1.2029 0.4254 1.7814
H -2.3515 -1.7585 -1.5529
N 2.1906 0.1054 0.6036
C 0.1817 0.8019 -0.7145
O 2.6732 -0.1618 -0.4826
H 0.8339 1.2476 -1.4591
H -2.3348 -0.4494 -0.3309
C -1.9645 -0.7747 -1.3002
O 0.1166 -1.7441 -0.0069
H -2.2183 -0.0626 -2.0847
H -0.7443 1.3654 -0.6277
O 2.7194 -0.0794 1.6865
C 0.8418 0.7594 0.6434
C -0.0476 0.0958 1.6967
H 0.4377 -0.6110 2.3769
S -0.1775 -0.9321 -1.2228
H 1.0465 1.7727 0.9937

Rotational constants (GHz): 1.790, 1.034, 0.810

CC(C)CC[C@H](Cl)[S@](C)=O, C7H15ClOS:

25
C7H15ClOS
C 1.2879 0.7547 1.4304
H -2.1400 -2.9509 0.2155
C 2.0603 3.0662 0.1599
C -0.7566 -1.6256 -1.7703
H 1.1182 0.0475 -0.5387
H -1.1874 -0.3681 1.4274
H -0.2173 -2.5254 -1.4670
H -3.1624 -1.6032 0.7168
C 0.4322 0.3868 0.2406
S 2.8172 1.6733 1.0030
H -0.0592 -1.6024 0.8900
H 1.5720 2.7086 -0.7430
H -3.2885 -2.2481 -0.9218
H -0.0824 1.2768 -0.1263
H -2.0073 -0.1183 -0.9086
O 3.4710 0.8533 -0.0442
Cl 0.4038 1.6881 2.6630
C -0.5867 -0.6956 0.5756
H -1.4431 -1.9024 -2.5704
C -2.5926 -2.0143 -0.1165
H 1.3621 3.5687 0.8252
H -0.0324 -0.9247 -2.1830
H 2.8777 3.7332 -0.1011
C -1.5170 -1.0425 -0.5850
H 1.6704 -0.1358 1.9283

Rotational constants (GHz): 1.421, 0.493, 0.405

CNS(=O)(=O)c1cccc(Cc2ccccc2)c1, C14H15NO2S:

33
C14H15NO2S
C -1.9137 1.0249 0.3953
H 3.0481 -1.4931 -1.6871
H -2.7175 -0.3556 1.8282
H -2.7375 0.7459 -2.8889
C -1.5532 2.3694 0.4031
C -0.6643 -0.8304 1.4909
C -2.0355 2.5475 -1.9516
C 1.6348 -1.3089 0.9455
H 0.8140 0.6657 1.0202
C -1.6125 3.1288 -0.7634
H -1.3277 4.1713 -0.7407
O 3.3779 0.5911 0.8840
H 2.2393 -3.3664 0.9641
H 2.2551 0.4625 -2.8517
C 1.4214 -2.6759 1.1095
C -0.8782 -2.1957 1.6579
H -2.0822 3.1346 -2.8578
C 0.6132 -0.3904 1.1436
H -1.2209 2.8264 1.3265
H 2.2733 1.3410 -1.3218
O 4.1559 -1.7645 0.5846
S 3.2000 -0.7281 0.3735
C -2.3402 0.4505 -0.8040
H -1.8646 -2.5485 1.9304
H -0.0267 -4.1671 1.6235
H -1.5937 0.8171 2.4962
C -1.7837 0.1742 1.6351
C 0.1570 -3.1121 1.4788
H -2.6138 -0.5973 -0.8235
C 2.0858 0.3754 -1.7820
H 1.0466 0.0880 -1.6037
N 3.0469 -0.5842 -1.2462
C -2.4034 1.2042 -1.9684

Rotational constants (GHz): 0.602, 0.275, 0.221